Relaxed molecules, computed positions (Å). Atoms in the order of the SMILES, hydrogens last

**O[C@H](Cl)CC1CCC1**

Bonds of each atom but hydrogen, with their lengths:
O1: C2 1.385, H9 0.959
C2: O1 1.385, Cl3 1.817, C4 1.507, H10 1.090
Cl3: C2 1.817
C4: C2 1.507, C5 1.511, H11 1.092, H12 1.094
C5: C4 1.511, C6 1.547, C8 1.545, H13 1.090
C6: C5 1.547, C7 1.544, H14 1.088, H15 1.091
C7: C6 1.544, C8 1.545, H16 1.088, H17 1.087
C8: C5 1.545, C7 1.545, H18 1.091, H19 1.088

Angles: O1–C2–Cl3 110°, O1–C2–C4 109°, Cl3–C2–C4 110°, C2–C4–C5 113°, C4–C5–C6 119°, C4–C5–C8 118°, C6–C5–C8 88°, C5–C6–C7 88°, C6–C7–C8 88°, C5–C8–C7 88°

19
O[C@H](Cl)CC1CCC1
O 1.089 0.908 -2.965
C 1.227 0.501 -1.648
Cl 2.617 -0.659 -1.493
C -0.056 -0.154 -1.205
C -0.066 -0.517 0.262
C 0.023 0.618 1.310
C -0.973 -0.177 2.182
C -1.405 -0.937 0.908
H 1.903 1.333 -3.243
H 1.510 1.324 -0.991
H -0.231 -1.029 -1.834
H -0.854 0.565 -1.410
H 0.696 -1.268 0.470
H 0.999 0.855 1.729
H -0.436 1.531 0.927
H -0.451 -0.836 2.873
H -1.732 0.381 2.725
H -2.242 -0.439 0.417
H -1.620 -2.000 0.989

**C=C/C=C(/C=O)C(=O)c1ccc(N)cc1**

Bonds of each atom but hydrogen, with their lengths:
C1: C2 1.341, H16 1.079, H17 1.082
C2: C1 1.341, C3 1.447, H18 1.082
C3: C2 1.447, C4 1.350, H19 1.087
C4: C3 1.350, C5 1.489, C7 1.493
C5: C4 1.489, O6 1.210, H20 1.100
O6: C5 1.210
C7: C4 1.493, O8 1.221, C9 1.478
O8: C7 1.221
C9: C7 1.478, C10 1.399, C15 1.396
C10: C9 1.399, C11 1.380, H21 1.082
C11: C10 1.380, C12 1.401, H22 1.083
C12: C11 1.401, N13 1.384, C14 1.398
N13: C12 1.384, H23 1.004, H24 1.005
C14: C12 1.398, C15 1.384, H25 1.082
C15: C9 1.396, C14 1.384, H26 1.082

Angles: C1–C2–C3 121°, C2–C3–C4 127°, C3–C4–C5 118°, C3–C4–C7 126°, C5–C4–C7 115°, C4–C5–O6 124°, C4–C7–O8 118°, C4–C7–C9 121°, O8–C7–C9 122°, C7–C9–C10 119°, C7–C9–C15 122°, C10–C9–C15 119°, C9–C10–C11 121°, C10–C11–C12 120°, C11–C12–N13 120°, C11–C12–C14 119°, N13–C12–C14 121°, C12–C14–C15 120°, C9–C15–C14 121°

26
C=C/C=C(/C=O)C(=O)c1ccc(N)cc1
C 2.700 -1.180 -2.208
C 1.805 -1.172 -1.210
C 2.212 -1.328 0.170
C 1.416 -1.356 1.260
C 2.036 -1.650 2.581
O 3.231 -1.674 2.770
C -0.075 -1.287 1.260
O -0.683 -2.157 1.864
C -0.776 -0.171 0.591
C -2.152 -0.280 0.365
C -2.854 0.748 -0.231
C -2.200 1.930 -0.603
N -2.892 2.941 -1.247
C -0.827 2.048 -0.366
C -0.126 1.008 0.220
H 2.396 -1.074 -3.238
H 3.757 -1.296 -2.006
H 0.752 -1.059 -1.433
H 3.271 -1.489 0.354
H 1.324 -1.847 3.396
H -2.654 -1.189 0.668
H -3.916 0.646 -0.417
H -2.479 3.855 -1.196
H -3.886 2.952 -1.099
H -0.314 2.959 -0.645
H 0.935 1.118 0.399

**N/C(CC(=O)O)=N/O**

Bonds of each atom but hydrogen, with their lengths:
N1: C2 1.385, H9 1.010, H10 1.009
C2: N1 1.385, C3 1.498, N7 1.281
C3: C2 1.498, C4 1.504, H11 1.092, H12 1.087
C4: C3 1.504, O5 1.204, O6 1.344
O5: C4 1.204
O6: C4 1.344, H13 0.965
N7: C2 1.281, O8 1.416
O8: N7 1.416, H14 0.959

Angles: N1–C2–C3 118°, N1–C2–N7 118°, C3–C2–N7 124°, C2–C3–C4 115°, C3–C4–O5 127°, C3–C4–O6 110°, O5–C4–O6 122°, C2–N7–O8 111°

14
N/C(CC(=O)O)=N/O
N 1.403 -0.671 1.067
C 0.599 -0.746 -0.058
C -0.123 0.498 -0.478
C -0.780 1.264 0.637
O -0.774 0.991 1.810
O -1.413 2.346 0.153
N 0.616 -1.830 -0.740
O -0.117 -1.693 -1.944
H 0.931 -0.242 1.850
H 1.807 -1.566 1.298
H 0.580 1.175 -0.968
H -0.880 0.256 -1.219
H -1.811 2.792 0.911
H -0.038 -2.573 -2.317

**FC(F)c1cccc(S)c1**

Bonds of each atom but hydrogen, with their lengths:
F1: C2 1.358
C2: F1 1.358, F3 1.359, C4 1.501, H11 1.090
F3: C2 1.359
C4: C2 1.501, C5 1.391, C10 1.391
C5: C4 1.391, C6 1.391, H12 1.079
C6: C5 1.391, C7 1.388, H13 1.080
C7: C6 1.388, C8 1.394, H14 1.082
C8: C7 1.394, S9 1.762, C10 1.393
S9: C8 1.762, H15 1.336
C10: C4 1.391, C8 1.393, H16 1.080

Angles: F1–C2–F3 107°, F1–C2–C4 111°, F3–C2–C4 111°, C2–C4–C5 120°, C2–C4–C10 119°, C5–C4–C10 121°, C4–C5–C6 119°, C5–C6–C7 121°, C6–C7–C8 120°, C7–C8–S9 118°, C7–C8–C10 120°, S9–C8–C10 123°, C4–C10–C8 120°

16
FC(F)c1cccc(S)c1
F 2.887 -0.311 1.244
C 2.200 -0.686 0.134
F 2.819 -0.121 -0.936
C 0.771 -0.236 0.219
C 0.134 -0.184 1.454
C -1.205 0.187 1.513
C -1.903 0.497 0.354
C -1.260 0.448 -0.882
S -2.197 0.876 -2.312
C 0.082 0.079 -0.948
H 2.305 -1.767 0.036
H 0.680 -0.419 2.355
H -1.709 0.234 2.467
H -2.947 0.777 0.407
H -1.253 0.576 -3.208
H 0.598 0.050 -1.896

**O=C/C=C(\c1ccc([N+](=O)[O-])cc1)C1CC1**

Bonds of each atom but hydrogen, with their lengths:
O1: C2 1.214
C2: O1 1.214, C3 1.464, H17 1.103
C3: C2 1.464, C4 1.346, H18 1.084
C4: C3 1.346, C5 1.489, C14 1.478
C5: C4 1.489, C6 1.396, C13 1.396
C6: C5 1.396, C7 1.388, H19 1.081
C7: C6 1.388, C8 1.386, H20 1.078
C8: C7 1.386, N9 1.469, C12 1.386
N9: C8 1.469, O10 1.222, O11 1.221
O10: N9 1.222
O11: N9 1.221
C12: C8 1.386, C13 1.388, H21 1.078
C13: C5 1.396, C12 1.388, H22 1.081
C14: C4 1.478, C15 1.513, C16 1.513, H23 1.081
C15: C14 1.513, C16 1.492, H24 1.079, H25 1.080
C16: C14 1.513, C15 1.492, H26 1.078, H27 1.080

Angles: O1–C2–C3 123°, C2–C3–C4 124°, C3–C4–C5 122°, C3–C4–C14 120°, C5–C4–C14 118°, C4–C5–C6 120°, C4–C5–C13 120°, C6–C5–C13 119°, C5–C6–C7 121°, C6–C7–C8 118°, C7–C8–N9 119°, C7–C8–C12 122°, N9–C8–C12 119°, C8–N9–O10 117°, C8–N9–O11 118°, O10–N9–O11 125°, C8–C12–C13 118°, C5–C13–C12 121°, C4–C14–C15 121°, C4–C14–C16 121°, C15–C14–C16 59°, C14–C15–C16 60°, C14–C16–C15 60°

27
O=C/C=C(\c1ccc([N+](=O)[O-])cc1)C1CC1
O 2.283 -3.621 1.179
C 1.671 -2.617 0.878
C 0.363 -2.648 0.222
C -0.323 -1.547 -0.138
C 0.209 -0.180 0.115
C 1.015 0.450 -0.835
C 1.510 1.727 -0.609
C 1.182 2.361 0.579
N 1.701 3.713 0.827
O 2.383 4.224 -0.049
O 1.418 4.241 1.891
C 0.384 1.765 1.543
C -0.104 0.489 1.300
C -1.636 -1.667 -0.806
C -2.051 -0.692 -1.886
C -2.734 -0.655 -0.560
H 2.092 -1.620 1.093
H -0.042 -3.634 0.027
H 1.265 -0.069 -1.750
H 2.140 2.228 -1.326
H 0.161 2.295 2.455
H -0.724 0.001 2.039
H -1.961 -2.688 -0.946
H -1.372 0.114 -2.119
H -2.582 -1.106 -2.730
H -3.738 -1.040 -0.484
H -2.509 0.177 0.090

**CN(C)C[C@H](F)Br**

Bonds of each atom but hydrogen, with their lengths:
C1: N2 1.455, H8 1.089, H9 1.099, H10 1.087
N2: C1 1.455, C3 1.456, C4 1.453
C3: N2 1.456, H11 1.086, H12 1.087, H13 1.101
C4: N2 1.453, C5 1.510, H14 1.099, H15 1.089
C5: C4 1.510, F6 1.365, Br7 1.944, H16 1.085
F6: C5 1.365
Br7: C5 1.944

Angles: C1–N2–C3 110°, C1–N2–C4 110°, C3–N2–C4 112°, N2–C4–C5 111°, C4–C5–F6 112°, C4–C5–Br7 110°, F6–C5–Br7 108°

16
CN(C)C[C@H](F)Br
C 0.928 -1.202 -1.069
N 0.536 -0.309 0.011
C 0.126 -1.091 1.169
C -0.505 0.602 -0.435
C -0.458 1.904 0.329
F -0.827 1.736 1.632
Br -1.679 3.184 -0.478
H 1.729 -1.852 -0.721
H 0.098 -1.836 -1.411
H 1.297 -0.624 -1.913
H -0.153 -0.437 1.990
H 0.958 -1.714 1.488
H -0.729 -1.745 0.937
H -1.515 0.177 -0.356
H -0.331 0.848 -1.481
H 0.527 2.358 0.308

**CC#CCOC(=O)/C=C/Cl**

Bonds of each atom but hydrogen, with their lengths:
C1: C2 1.459, H11 1.088, H12 1.089, H13 1.088
C2: C1 1.459, C3 1.204
C3: C2 1.204, C4 1.455
C4: C3 1.455, O5 1.440, H14 1.089, H15 1.088
O5: C4 1.440, C6 1.342
C6: O5 1.342, O7 1.207, C8 1.477
O7: C6 1.207
C8: C6 1.477, C9 1.332, H16 1.079
C9: C8 1.332, Cl10 1.712, H17 1.079
Cl10: C9 1.712

Angles: C1–C2–C3 179°, C2–C3–C4 179°, C3–C4–O5 108°, C4–O5–C6 114°, O5–C6–O7 124°, O5–C6–C8 110°, O7–C6–C8 126°, C6–C8–C9 119°, C8–C9–Cl10 123°

17
CC#CCOC(=O)/C=C/Cl
C -3.070 -2.902 -0.109
C -2.305 -1.665 -0.223
C -1.665 -0.649 -0.313
C -0.902 0.584 -0.432
O 0.434 0.331 0.043
C 1.247 1.397 -0.022
O 0.907 2.477 -0.439
C 2.591 1.051 0.484
C 3.528 1.997 0.502
Cl 5.119 1.712 1.065
H -2.429 -3.710 0.237
H -3.488 -3.188 -1.073
H -3.888 -2.788 0.600
H -0.851 0.921 -1.466
H -1.342 1.384 0.159
H 2.774 0.044 0.825
H 3.336 3.002 0.160

**FCCS**

Bonds of each atom but hydrogen, with their lengths:
F1: C2 1.387
C2: F1 1.387, C3 1.507, H5 1.088, H6 1.091
C3: C2 1.507, S4 1.810, H7 1.088, H8 1.090
S4: C3 1.810, H9 1.337

Angles: F1–C2–C3 109°, C2–C3–S4 113°

9
FCCS
F -1.099 0.154 1.294
C 0.041 -0.470 0.810
C 0.158 -0.223 -0.672
S 0.426 1.518 -1.086
H 0.895 -0.062 1.347
H -0.059 -1.536 1.017
H -0.722 -0.602 -1.188
H 1.030 -0.754 -1.054
H -0.669 1.974 -0.469